Conformers, computed (gas phase, atoms numbered as in the SMILES, hydrogens last, ±0.004 eV):

O=C(CCCl)C(=O)CCCO

conformer	shape	relative energy (eV)
1	O1-C2-C3-C4 -15°; C2-C3-C4-Cl5 -73°; O1-C2-C6-O7 -156°; C2-C6-C8-C9 88°; C6-C8-C9-C10 -57°	0.000
2	O1-C2-C3-C4 108°; C2-C3-C4-Cl5 -71°; O1-C2-C6-O7 168°; C2-C6-C8-C9 -107°; C6-C8-C9-C10 65°	0.050
3	O1-C2-C3-C4 -7°; C2-C3-C4-Cl5 -180°; O1-C2-C6-O7 -157°; C2-C6-C8-C9 57°; C6-C8-C9-C10 54°	0.091
4	O1-C2-C3-C4 -15°; C2-C3-C4-Cl5 -74°; O1-C2-C6-O7 156°; C2-C6-C8-C9 -58°; C6-C8-C9-C10 -56°	0.112
5	O1-C2-C3-C4 -15°; C2-C3-C4-Cl5 -74°; O1-C2-C6-O7 -152°; C2-C6-C8-C9 55°; C6-C8-C9-C10 56°	0.114

O/C=C\[C@H]1C[C@@H]1c1ccncc1

conformer	shape	relative energy (eV)
1	H13-O1-C2-C3 -1°; C2-C3-C4-C5 -127°; C5-C6-C7-C8 -31°	0.000
2	H13-O1-C2-C3 -1°; C2-C3-C4-C5 55°; C5-C6-C7-C8 -122°	0.084
3	H13-O1-C2-C3 -179°; C2-C3-C4-C5 77°; C5-C6-C7-C8 149°	0.144
4	H13-O1-C2-C3 179°; C2-C3-C4-C5 -150°; C5-C6-C7-C8 -127°	0.165
5	H13-O1-C2-C3 179°; C2-C3-C4-C5 -36°; C5-C6-C7-C8 -128°	0.184